# Electron affinities of radicals, calculated (gas phase, 298.15 K, ±0.5 kcal/mol)

radical: anion; electron affinity (kcal/mol)
- C=CCC([O])CC(C)=O: C=CCC([O-])CC(C)=O; 59.6
- C=CCC(O)[CH]C(C)=O: C=CCC(O)[CH-]C(C)=O; 52.9
- [CH2]C(=O)CC(O)CC=C: C=CCC(O)CC([CH2-])=O; 55.4
- CC(=O)CP([O])(=O)O: CC(=O)CP(=O)([O-])O; 104.0